**Geometry of O=C(O)CCC(=O)/N=C/Cc1ccccc1, C12H13NO3, computed (isolated molecules, Å, at the energy minimum)**

Rotational constants (GHz): 1.217, 0.204, 0.196

29
O=C(O)CCC(=O)/N=C/Cc1ccccc1
H 1.9862 0.6919 1.6340
N 1.3767 0.0620 -0.7178
H 1.2016 -1.8752 1.8703
C -0.2004 -2.3072 3.4368
H 1.6000 1.5708 -2.7303
C 0.9054 0.7899 1.5406
H -0.5436 0.5008 -0.1156
C -0.8727 1.1873 -3.8439
C -0.7721 0.4089 3.3957
C -1.1563 -1.7884 4.3055
H -2.5791 1.5807 -4.4849
C 1.4180 0.5680 -3.1115
H 0.6354 1.8305 1.7308
C 0.1873 -0.1014 2.5254
C 0.4645 -1.4691 2.5512
H 2.3780 0.1607 -3.4325
C 0.4365 0.5814 -4.2655
C -1.4409 -0.4288 4.2835
H 0.0248 -3.3642 3.4482
H 0.2350 -0.4290 -4.6187
C 0.9049 -0.3051 -1.9884
H -0.9958 1.4679 3.3810
H -2.1826 -0.0188 4.9544
O -1.1128 1.6322 -2.7499
O 0.2158 -1.2799 -2.1763
H -1.6755 -2.4406 4.9929
C 0.5169 0.4376 0.1399
O -1.7734 1.1865 -4.8422
H 0.8182 1.1504 -5.1127